## Interaction energies (calculated, isolated molecules, molecules kept rigid in the shapes that they have in contact, zero with the same shapes far apart, ±0.1 kcal/mol)

### [C-]#[N+]CCC#C and trimethylamine, CN(C)C, C···N

{"distance_angstrom": 2.89, "interaction_energy_kcal_per_mol": -2.6}
{"distance_angstrom": 3.09, "interaction_energy_kcal_per_mol": -5.0}
{"distance_angstrom": 3.29, "interaction_energy_kcal_per_mol": -5.5}
{"distance_angstrom": 3.49, "interaction_energy_kcal_per_mol": -5.2}
{"distance_angstrom": 3.69, "interaction_energy_kcal_per_mol": -4.6}
{"distance_angstrom": 3.99, "interaction_energy_kcal_per_mol": -3.5}
{"distance_angstrom": 4.29, "interaction_energy_kcal_per_mol": -2.6}
{"distance_angstrom": 4.79, "interaction_energy_kcal_per_mol": -1.6}
{"distance_angstrom": 5.29, "interaction_energy_kcal_per_mol": -1.0}
{"distance_angstrom": 6.29, "interaction_energy_kcal_per_mol": -0.4}
{"distance_angstrom": 7.29, "interaction_energy_kcal_per_mol": -0.2}
{"distance_angstrom": 9.29, "interaction_energy_kcal_per_mol": -0.1}

### CB(C)CCO and 2-pyridone, O=c1cccc[nH]1, B···C

{"distance_angstrom": 2.77, "interaction_energy_kcal_per_mol": -3.3}
{"distance_angstrom": 2.97, "interaction_energy_kcal_per_mol": -5.8}
{"distance_angstrom": 3.17, "interaction_energy_kcal_per_mol": -6.4}
{"distance_angstrom": 3.37, "interaction_energy_kcal_per_mol": -6.0}
{"distance_angstrom": 3.57, "interaction_energy_kcal_per_mol": -5.3}
{"distance_angstrom": 3.87, "interaction_energy_kcal_per_mol": -4.1}
{"distance_angstrom": 4.17, "interaction_energy_kcal_per_mol": -3.1}
{"distance_angstrom": 4.67, "interaction_energy_kcal_per_mol": -1.8}
{"distance_angstrom": 5.17, "interaction_energy_kcal_per_mol": -1.1}
{"distance_angstrom": 6.17, "interaction_energy_kcal_per_mol": -0.4}
{"distance_angstrom": 7.17, "interaction_energy_kcal_per_mol": -0.2}
{"distance_angstrom": 9.17, "interaction_energy_kcal_per_mol": 0.0}

### hydrosulfide, [SH-] and chlorobenzene, Clc1ccccc1, S···C

{"distance_angstrom": 3.21, "interaction_energy_kcal_per_mol": -9.0}
{"distance_angstrom": 3.41, "interaction_energy_kcal_per_mol": -10.9}
{"distance_angstrom": 3.61, "interaction_energy_kcal_per_mol": -11.4}
{"distance_angstrom": 3.81, "interaction_energy_kcal_per_mol": -11.1}
{"distance_angstrom": 4.01, "interaction_energy_kcal_per_mol": -10.4}
{"distance_angstrom": 4.31, "interaction_energy_kcal_per_mol": -9.1}
{"distance_angstrom": 4.61, "interaction_energy_kcal_per_mol": -7.8}
{"distance_angstrom": 5.11, "interaction_energy_kcal_per_mol": -6.0}
{"distance_angstrom": 5.61, "interaction_energy_kcal_per_mol": -4.6}
{"distance_angstrom": 6.61, "interaction_energy_kcal_per_mol": -2.8}
{"distance_angstrom": 7.61, "interaction_energy_kcal_per_mol": -1.9}
{"distance_angstrom": 9.61, "interaction_energy_kcal_per_mol": -1.1}

### acetic acid, CC(=O)O and N-methylacetamide, CNC(C)=O, H···O

{"distance_angstrom": 1.24, "interaction_energy_kcal_per_mol": -4.2}
{"distance_angstrom": 1.44, "interaction_energy_kcal_per_mol": -16.7}
{"distance_angstrom": 1.64, "interaction_energy_kcal_per_mol": -19.3}
{"distance_angstrom": 1.84, "interaction_energy_kcal_per_mol": -18.0}
{"distance_angstrom": 2.04, "interaction_energy_kcal_per_mol": -15.5}
{"distance_angstrom": 2.34, "interaction_energy_kcal_per_mol": -11.6}
{"distance_angstrom": 2.64, "interaction_energy_kcal_per_mol": -8.4}
{"distance_angstrom": 3.14, "interaction_energy_kcal_per_mol": -5.0}
{"distance_angstrom": 3.64, "interaction_energy_kcal_per_mol": -3.1}
{"distance_angstrom": 4.64, "interaction_energy_kcal_per_mol": -1.4}
{"distance_angstrom": 5.64, "interaction_energy_kcal_per_mol": -0.7}
{"distance_angstrom": 7.64, "interaction_energy_kcal_per_mol": -0.3}

### N#CC1CCC1 and OC=O, N···H

{"distance_angstrom": 1.47, "interaction_energy_kcal_per_mol": -3.8}
{"distance_angstrom": 1.67, "interaction_energy_kcal_per_mol": -8.8}
{"distance_angstrom": 1.87, "interaction_energy_kcal_per_mol": -10.0}
{"distance_angstrom": 2.07, "interaction_energy_kcal_per_mol": -9.4}
{"distance_angstrom": 2.27, "interaction_energy_kcal_per_mol": -8.2}
{"distance_angstrom": 2.57, "interaction_energy_kcal_per_mol": -6.4}
{"distance_angstrom": 2.87, "interaction_energy_kcal_per_mol": -4.8}
{"distance_angstrom": 3.37, "interaction_energy_kcal_per_mol": -3.0}
{"distance_angstrom": 3.87, "interaction_energy_kcal_per_mol": -2.0}
{"distance_angstrom": 4.87, "interaction_energy_kcal_per_mol": -1.0}
{"distance_angstrom": 5.87, "interaction_energy_kcal_per_mol": -0.5}
{"distance_angstrom": 7.87, "interaction_energy_kcal_per_mol": -0.2}

### cyclopentane, C1CCCC1 and nitrogen, N#N, C···N

{"distance_angstrom": 3.17, "interaction_energy_kcal_per_mol": -0.3}
{"distance_angstrom": 3.37, "interaction_energy_kcal_per_mol": -1.0}
{"distance_angstrom": 3.57, "interaction_energy_kcal_per_mol": -1.1}
{"distance_angstrom": 3.77, "interaction_energy_kcal_per_mol": -1.1}
{"distance_angstrom": 3.97, "interaction_energy_kcal_per_mol": -0.9}
{"distance_angstrom": 4.27, "interaction_energy_kcal_per_mol": -0.7}
{"distance_angstrom": 4.57, "interaction_energy_kcal_per_mol": -0.5}
{"distance_angstrom": 5.07, "interaction_energy_kcal_per_mol": -0.3}
{"distance_angstrom": 5.57, "interaction_energy_kcal_per_mol": -0.2}
{"distance_angstrom": 6.57, "interaction_energy_kcal_per_mol": -0.1}
{"distance_angstrom": 7.57, "interaction_energy_kcal_per_mol": 0.0}
{"distance_angstrom": 9.57, "interaction_energy_kcal_per_mol": 0.0}